Bond strengths (calculated, gas phase, 298.15 K, machine-learned potential, ±0.5 kcal/mol)

CN(C)C1CCC(CN)CC1:

| bond | radicals formed | bond dissociation enthalpy (kcal/mol) |
| --- | --- | --- |
| C-N | methyl radical, [CH3] + C[N]C1CCC(CN)CC1 | 76.2 |
| C-N | C[N]C + NCC1CC[CH]CC1 | 77.5 |
| C-C | CN(C)C1CC[CH]CC1 + [CH2]N | 81.5 |
| C-N | [CH2]C1CCC(N(C)C)CC1 + amino radical, [NH2] | 85.5 |
| C-H | [CH2]N(C)C1CCC(CN)CC1 + hydrogen atom, [H] | 90.9 |
| C-H | CN(C)[C]1CCC(CN)CC1 + hydrogen atom, [H] | 92.0 |
| C-H | CN(C)C1CCC([CH]N)CC1 + hydrogen atom, [H] | 92.2 |
| C-H | CN(C)C1CC[C](CN)CC1 + hydrogen atom, [H] | 97.6 |
| C-H | CN(C)C1[CH]CC(CN)CC1 + hydrogen atom, [H] | 98.7 |
| C-H | CN(C)C1C[CH]C(CN)CC1 + hydrogen atom, [H] | 98.8 |
| N-H | CN(C)C1CCC(C[NH])CC1 + hydrogen atom, [H] | 99.1 |

CN(C)C1CCC(O)CC1:

| bond | radicals formed | bond dissociation enthalpy (kcal/mol) |
| --- | --- | --- |
| C-N | methyl radical, [CH3] + C[N]C1CCC(O)CC1 | 76.4 |
| C-N | C[N]C + OC1CC[CH]CC1 | 77.5 |
| C-H | [CH2]N(C)C1CCC(O)CC1 + hydrogen atom, [H] | 91.3 |
| C-H | CN(C)[C]1CCC(O)CC1 + hydrogen atom, [H] | 92.1 |
| C-H | CN(C)C1CC[C](O)CC1 + hydrogen atom, [H] | 94.0 |
| C-O | CN(C)C1CC[CH]CC1 + hydroxyl radical, [OH] | 96.1 |
| C-H | CN(C)C1[CH]CC(O)CC1 + hydrogen atom, [H] | 98.6 |
| C-H | CN(C)C1C[CH]C(O)CC1 + hydrogen atom, [H] | 100.0 |
| O-H | CN(C)C1CCC([O])CC1 + hydrogen atom, [H] | 105.6 |